Geometry (computed, isolated molecules, Å, at the energy minimum)

CC(=O)N[C@H]1CO[C@@H](OS(C)(=O)=O)C1, C7H13NO5S:

Rotational constants (GHz): 1.071, 0.384, 0.331

27
CC(=O)N[C@H]1CO[C@@H](OS(C)(=O)=O)C1
H 0.4927 0.8499 1.0399
C 0.4512 -1.2717 1.1188
H 1.5972 -1.2418 -2.0291
H -0.5164 2.4119 2.2933
H -1.5764 1.4833 -2.0108
H -1.2761 1.4825 -3.7724
C 1.0456 -0.9466 -1.1423
H -0.7556 -2.8902 0.2933
C -0.9735 1.7003 2.9774
C -0.7257 0.2659 2.5870
O 0.9355 2.6023 -2.3105
H -0.5694 1.8592 3.9751
O -1.2793 -0.6696 3.1408
O -0.2059 -1.5377 -1.1561
O 1.3935 0.5197 -3.5741
H 2.0703 -2.2976 0.1381
C -1.0422 1.0038 -2.8253
H 0.5673 -1.9126 1.9882
N 0.1807 0.0705 1.5924
H 2.4525 -0.6005 0.4878
H -1.5986 -1.3278 0.3724
C 1.6654 -1.2888 0.1949
H -2.0459 1.8694 3.0215
H -1.2503 -0.0608 -2.8597
O 0.9249 0.5085 -1.1700
C -0.6420 -1.8117 0.1957
S 0.6807 1.2301 -2.5661

C[C@H](CC(F)(F)F)[N+](=O)[O-], C4H6F3NO2:

Rotational constants (GHz): 2.139, 0.923, 0.830

16
C[C@H](CC(F)(F)F)[N+](=O)[O-]
H -0.2571 -0.7361 -1.6057
C -1.5719 -1.2549 -0.0519
N 0.1541 0.9707 1.3181
H 2.0659 0.0902 -1.3349
O -0.5450 1.9273 1.0256
H -1.1575 0.6296 -0.9326
F -0.9829 -2.4370 0.1784
C 0.5740 0.0481 0.1986
H 2.4882 1.0344 0.0968
F -2.0365 -0.8128 1.1201
H 1.2843 1.6537 -1.0477
O 0.5904 0.7236 2.4290
F -2.6206 -1.4806 -0.8457
H 0.9547 -0.8338 0.7060
C 1.6747 0.7573 -0.5698
C -0.6148 -0.2797 -0.6844

CS(=O)(=O)[C@H]1CC[C@H]2C[C@H](NS(=O)(=O)c3cnnnc3)CC[C@H]21, C13H20N4O4S2:

Rotational constants (GHz): 0.479, 0.100, 0.092

43
CS(=O)(=O)[C@H]1CC[C@H]2C[C@H](NS(=O)(=O)c3cnnnc3)CC[C@H]21
H 1.6744 -2.6437 0.4877
H -1.5919 2.9445 -1.0269
N -6.1353 1.3149 0.3534
O 3.6718 -0.0243 2.9620
H 0.0454 2.3100 0.9209
C 2.8767 -0.8468 0.6243
C 0.6665 0.2821 1.3198
H 0.9318 0.4658 2.3598
C -4.2683 0.9463 -1.0569
H 0.3032 -1.5760 -1.0450
H 2.4391 1.2824 0.6415
H 0.2296 -0.7192 1.2904
O -3.4158 2.7740 -2.6590
C -0.7766 1.0200 -0.5822
C -0.3703 1.2986 0.8562
N -6.2450 0.0071 0.5444
O -2.5242 0.4439 -2.8474
H 5.4372 -1.8340 1.7896
C -5.1684 1.7902 -0.4315
H 3.8494 -0.5664 0.2131
C 4.5855 -2.3462 2.2276
C 0.4311 1.0833 -1.5107
C 1.9204 0.3426 0.4453
H 3.0232 -2.6194 -0.6395
C 2.2535 -2.0045 -0.1764
H 0.7737 2.1228 -1.5363
H -5.1344 2.8636 -0.5573
H 2.4685 0.4631 -1.6186
H -3.8472 -1.1527 -1.3267
H -1.2498 1.2678 1.4994
O 2.1106 -1.9541 2.8892
H 1.5785 -1.6344 -2.2401
C 1.3469 -1.3188 -1.2247
S 3.2179 -1.2309 2.3299
N -5.4392 -0.8513 -0.0518
C 1.5770 0.1914 -1.0459
H -1.2286 0.0269 -0.6307
H 4.8033 -2.6379 3.2524
H 4.2947 -3.2158 1.6443
N -1.8204 1.9614 -0.9981
H 0.1264 0.8177 -2.5241
C -4.4634 -0.4034 -0.8500
S -2.9575 1.5595 -2.0716

CS(=O)(=O)[C@H]1CC[C@H]2C[C@H](NS(=O)(=O)c3cnnnc3)CC[C@@H]21, C13H20N4O4S2:

Rotational constants (GHz): 0.412, 0.143, 0.122

43
CS(=O)(=O)[C@H]1CC[C@H]2C[C@H](NS(=O)(=O)c3cnnnc3)CC[C@@H]21
N -3.0928 2.5631 -1.2296
H -0.2934 0.6400 -0.2154
O -2.1584 2.5436 2.9183
H -1.7532 -1.9938 -0.6292
C -0.2214 0.3480 2.5056
C 1.1004 -0.4220 2.5111
O 0.9365 -3.9786 -1.3296
C 0.6964 -1.1983 0.1925
C -0.2865 -1.2774 -2.0630
C -0.5786 -0.3625 0.1281
H 2.6184 -1.1966 1.1806
C -0.6750 3.4707 -0.5105
N -1.0287 3.4365 -1.7944
H 0.4160 -2.1844 0.5851
H -0.2505 -0.4394 -2.7579
H -0.4875 -2.1806 -2.6357
S 1.8913 -2.9223 -1.5177
C 1.0571 -1.3678 -1.2911
H 3.0577 -2.0894 -3.3889
H 2.0248 0.3971 0.7270
H 1.8000 0.0629 3.1962
H 1.4859 -2.8318 -3.8452
H 0.9882 2.0974 2.4819
H -0.6634 0.3183 3.5029
S -1.0073 2.9363 2.1759
C -1.5188 3.0073 0.4837
H 0.8980 -1.4121 2.9250
O 3.0877 -2.9008 -0.7228
C 2.3693 -2.9124 -3.2184
H -3.5173 2.2487 0.7653
N -2.2195 2.9577 -2.1353
C 1.7240 -0.5785 1.1210
H 2.8672 -3.8641 -3.3890
C -1.3616 -1.0392 -0.9866
H -1.4763 -1.2515 1.8591
H 1.7679 -0.6014 -1.6057
H -2.1956 -0.4468 -1.3611
H 0.3060 3.8714 -0.2935
O -0.2968 4.1436 2.4400
N 0.0950 1.7499 2.1619
C -2.7630 2.5855 0.0684
C -1.2093 -0.2531 1.5015
H -2.1327 0.3267 1.4894

CS(=O)(=O)[C@H]1CC[C@H]2C[C@@H](NS(=O)(=O)c3cnnnc3)CC[C@@H]21, C13H20N4O4S2:

Rotational constants (GHz): 0.540, 0.090, 0.084

43
CS(=O)(=O)[C@H]1CC[C@H]2C[C@@H](NS(=O)(=O)c3cnnnc3)CC[C@@H]21
N 3.1522 5.5781 1.1787
H -1.4545 -0.0532 -1.0029
C 1.4121 0.1798 0.5003
H 0.0220 1.7191 -0.0405
H -2.4218 -2.1922 0.9297
C 1.0736 4.4442 1.2563
O -1.2992 3.5190 1.3474
S -0.0918 3.4164 2.0991
H -1.8974 0.9275 1.2491
H 0.0507 -2.1454 0.5796
H -0.0908 4.7428 -0.5341
S 0.1744 -4.1284 -1.2149
H -0.3852 -2.2134 -2.4100
O 1.5820 -3.9233 -1.4119
H 2.2711 0.8146 0.2824
N 0.5365 1.9391 1.9405
H 0.0479 -6.0657 -2.4713
C 1.1378 -0.7810 -0.6574
H 0.7665 1.5153 2.8274
C 2.2751 4.8172 1.8326
N 2.8758 5.9926 -0.0512
C -2.4664 -1.6627 -0.0240
C -1.0628 0.2479 1.0750
H 0.9855 -0.2133 -1.5813
H 1.9917 -1.4378 -0.8146
H -0.1300 -4.6184 -3.4999
C 0.8326 4.9386 -0.0080
H -2.6892 -2.3222 -2.0876
C -0.6399 -2.5583 -1.4061
N 1.7349 5.6968 -0.6430
C -0.1139 -1.5795 -0.3464
O -0.2901 -4.7317 0.0028
H -1.5062 -5.1903 -2.4955
C 0.2053 1.0624 0.8143
H 1.6608 -0.4014 1.3943
C -0.4269 -5.0921 -2.5684
C -2.1730 -2.6357 -1.1812
H 2.5515 4.5182 2.8342
H -2.4976 -3.6468 -0.9435
O -0.0162 3.7469 3.4829
C -1.3161 -0.6708 -0.1046
H -0.9224 -0.3515 1.9812
H -3.4486 -1.2013 -0.1095